Enthalpies of isomers of C11H10N2OS (calculated, gas phase, 298.15 K, machine-learned potential, ±1 kJ/mol)

isomer	relative enthalpy (kJ/mol)
ONc1ccccc1/C=C/c1cscn1	0
ONc1ccccc1/C=C\c1cscn1	10